## Geometry and vibrations, calculated (isolated molecules, Å, at the energy minimum)

### Cc1ccc([C@@H](Cl)CCC(F)(F)F)cc1, C11H12ClF3

Frequencies (harmonic, cm-1): 22, 27, 34, 48, 59, 106, 135, 166, 195, 219, 249, 344, 351, 367, 404, 412, 462, 529, 535, 544, 585, 640, 663, 688, 732, 776, 805, 834, 845, 850, 882, 962, 985, 998, 1010, 1040, 1064, 1065, 1083, 1128, 1145, 1184, 1204, 1228, 1242, 1248, 1274, 1287, 1307, 1331, 1346, 1354, 1388, 1418, 1434, 1448, 1482, 1497, 1497, 1502, 1556, 1626, 1665, 3041, 3052, 3072, 3086, 3107, 3108, 3130, 3135, 3168, 3174, 3185, 3190
Zero-point energy: 5.701 eV
Entropy at 298.15 K (vibrations below 60 cm^-1 counted as 60): 520.4 J/(mol K)
Rotational constants (GHz): 1.034, 0.216, 0.200

27
C11H12ClF3
C -3.32 -1.65 -2.79
C -2.12 -1.10 -2.08
C -0.91 -1.79 -2.07
C 0.21 -1.26 -1.43
C 0.14 -0.04 -0.77
C 1.34 0.49 -0.05
Cl 1.84 2.07 -0.77
C 1.11 0.66 1.44
C 2.37 1.09 2.19
C 2.13 1.23 3.66
F 3.24 1.60 4.30
F 1.72 0.08 4.22
F 1.19 2.15 3.93
C -1.07 0.66 -0.78
C -2.18 0.13 -1.42
H -4.24 -1.37 -2.29
H -3.37 -1.27 -3.81
H -3.27 -2.74 -2.85
H -0.84 -2.75 -2.57
H 1.14 -1.81 -1.44
H 2.19 -0.17 -0.23
H 0.31 1.39 1.60
H 0.76 -0.30 1.82
H 3.16 0.36 2.06
H 2.72 2.05 1.82
H -1.14 1.62 -0.29
H -3.11 0.68 -1.41

### Cc1ccc([C@@H](Cl)CCC(F)F)cc1, C11H13ClF2

Frequencies (harmonic, cm-1): 15, 25, 38, 52, 65, 112, 138, 166, 212, 226, 272, 346, 365, 384, 412, 442, 517, 534, 548, 641, 680, 716, 738, 777, 799, 835, 850, 859, 918, 962, 983, 985, 1010, 1040, 1058, 1065, 1095, 1116, 1136, 1172, 1202, 1208, 1228, 1241, 1268, 1284, 1323, 1338, 1344, 1380, 1405, 1418, 1420, 1427, 1448, 1479, 1493, 1497, 1502, 1556, 1626, 1665, 3040, 3051, 3057, 3085, 3103, 3106, 3108, 3120, 3130, 3168, 3172, 3184, 3190
Zero-point energy: 5.925 eV
Entropy at 298.15 K (vibrations below 60 cm^-1 counted as 60): 508.6 J/(mol K)
Rotational constants (GHz): 1.037, 0.264, 0.240

27
C11H13ClF2
C -4.37 0.71 -1.37
C -2.98 0.27 -1.00
C -2.78 -0.77 -0.10
C -1.49 -1.20 0.22
C -0.38 -0.59 -0.35
C 1.00 -1.03 0.03
Cl 1.86 -1.68 -1.42
C 1.83 0.07 0.66
C 3.19 -0.40 1.15
C 3.98 0.69 1.80
F 4.17 1.72 0.94
F 3.31 1.20 2.87
C -0.58 0.46 -1.25
C -1.86 0.88 -1.57
H -4.72 0.19 -2.26
H -4.40 1.78 -1.58
H -5.07 0.50 -0.57
H -3.63 -1.26 0.35
H -1.35 -2.01 0.92
H 0.93 -1.88 0.71
H 1.96 0.88 -0.05
H 1.26 0.47 1.50
H 3.78 -0.80 0.32
H 3.08 -1.21 1.88
H 4.96 0.37 2.16
H 0.27 0.94 -1.72
H -2.00 1.69 -2.27